# Computed geometry (gas phase, Å, at the energy minimum)

19
C7H8N2O2
H 0.337 0.075 -1.713
O -1.094 -2.308 -0.233
H -0.888 -1.096 1.613
H 1.558 2.812 -0.819
H 0.367 -2.739 -2.662
N -0.044 -0.406 -0.916
C -0.196 0.686 2.636
H 0.610 2.565 3.307
C -0.524 -2.123 -2.549
C -0.601 -1.641 -1.121
C 0.444 1.897 2.473
H -0.475 -1.307 -3.266
H -1.393 -2.740 -2.751
C -0.392 -0.144 1.529
C 0.709 1.535 0.250
N 0.897 2.321 1.280
H -0.545 0.382 3.611
C 0.069 0.284 0.295
O 1.159 1.947 -0.964

Structure: CC(=O)Nc1cccnc1O

26
C11H14O
C 2.132 0.024 -0.883
H 1.905 -0.973 -1.235
H 4.256 -0.247 -0.935
O -0.575 -0.693 -1.560
C -0.328 0.467 -0.754
H 2.896 3.622 0.296
H -1.775 -1.287 2.354
C 1.368 2.200 -0.197
H -3.428 -0.749 2.073
C 2.685 2.613 -0.030
C 1.083 0.902 -0.616
H -2.575 -2.626 -1.078
H -2.094 0.403 1.955
H 0.556 2.890 -0.004
H -2.114 -3.099 0.561
C -2.396 -0.624 1.749
C -2.701 -2.388 -0.023
H -3.750 -2.525 0.239
H -1.050 1.264 -0.900
C -0.822 -0.778 -0.155
H -0.091 -1.385 0.376
H -2.857 -0.271 -0.323
C 3.728 1.732 -0.291
H 4.753 2.053 -0.168
C 3.448 0.438 -0.721
C -2.251 -0.962 0.270

Structure: CC(C)[C@H]1O[C@@H]1c1ccccc1

26
C8H15ClOSi
H -2.279 -0.703 -0.390
C -0.550 2.367 1.538
C 0.791 0.145 -0.066
C -0.710 -0.553 2.485
Cl 0.117 -3.942 -1.633
H -1.574 -0.372 3.126
C 1.650 -1.843 -0.979
H 2.471 -3.566 -1.870
H 0.387 2.539 2.070
Si -0.722 0.585 1.010
H -0.581 3.040 0.680
H 2.596 -1.318 -0.926
C -2.243 0.324 -0.028
C 0.965 1.077 -1.220
H -3.148 0.514 0.551
C 0.685 0.783 -2.490
H -1.364 2.648 2.208
H 1.320 2.069 -0.961
H 1.689 0.177 0.566
C 1.592 -3.066 -1.503
O 0.565 -1.209 -0.486
H 0.327 -0.197 -2.773
H 0.815 1.518 -3.269
H -2.248 0.988 -0.893
H 0.188 -0.411 3.089
H -0.740 -1.593 2.162

Structure: C=C[C@H](O/C=C\Cl)[Si](C)(C)C

29
C13H14O2
H -2.173 4.642 -2.107
H 1.870 -3.756 1.873
C -0.140 0.320 0.384
C -2.563 2.675 -1.332
H 0.954 -5.208 1.220
H 1.509 0.977 1.672
C 0.416 -3.284 0.287
C 0.110 2.644 -0.592
C -0.686 1.535 -0.314
O -0.211 -3.461 1.559
H 1.568 -1.952 -0.890
C 1.614 -1.150 1.123
C -2.032 1.565 -0.689
C 0.916 -1.897 -0.012
O -1.098 -1.274 -1.212
C 1.324 0.323 0.822
H 1.157 -1.432 2.073
H 1.955 0.657 -0.004
H 0.211 4.611 -1.439
C 1.028 -4.132 1.305
H 1.151 2.652 -0.300
C -0.422 3.758 -1.235
C -0.247 -0.984 -0.411
H -3.606 2.680 -1.618
H -0.117 -3.756 -0.529
H -2.660 0.709 -0.484
C -1.759 3.777 -1.608
H -0.750 0.124 1.277
H 2.680 -1.363 1.177

Structure: O=C1[C@H](c2ccccc2)CC[C@H]1[C@H]1CO1

29
C13H14O2
C 1.312 -0.839 -1.162
H 0.754 -0.020 -1.599
H -2.479 3.890 -1.420
C -2.439 2.981 -0.835
H -3.046 0.815 0.610
C -1.390 -0.606 0.507
H 3.317 -3.751 0.384
C 0.061 -0.469 0.983
H -1.829 -1.558 0.797
H -1.136 2.418 1.899
H 0.122 -0.803 2.025
O -1.632 1.939 -1.398
H -3.377 2.649 -0.410
C 0.265 1.045 1.039
C -1.100 1.744 1.041
O 1.322 1.622 1.053
H -0.318 3.231 -0.358
H 3.699 -3.104 -1.975
H -2.348 0.398 2.169
C 2.972 -2.574 -1.377
C 2.757 -2.937 -0.054
C 1.822 -2.248 0.714
H 2.412 -1.230 -2.957
H 1.660 -2.531 1.746
C 2.247 -1.521 -1.929
C 1.089 -1.198 0.170
C -1.181 2.592 -0.207
C -2.112 0.599 1.123
H -1.422 -0.533 -0.580

Structure: O=C1[C@@H]([C@@H]2CO2)CC[C@H]1c1ccccc1

38
C13H15N3O4S3
S -1.098 -1.914 -0.027
S -3.411 0.830 1.462
H -0.769 -0.415 -4.264
H -4.178 1.843 3.432
O -1.840 -2.644 -0.991
C 4.979 -2.021 -1.961
H 3.913 -3.616 -2.940
H -0.427 1.468 3.423
C -1.654 0.432 1.199
H 5.933 -2.239 -2.417
H -0.667 1.240 -3.593
O -2.059 1.491 -1.381
H -1.378 -0.278 1.975
N 1.448 -1.067 -0.145
C -3.186 1.516 3.121
C 0.584 -1.912 -0.588
H -1.060 2.403 0.582
H 5.746 -0.348 -0.839
N -1.500 -0.305 -0.067
C -1.201 0.294 -3.567
C -1.590 0.392 -1.279
C -2.190 2.665 3.140
O -1.062 -0.316 -2.277
C -0.748 1.649 1.302
N 3.753 -0.592 -0.446
O -1.096 -2.297 1.342
C 2.677 -1.331 -0.724
S 1.101 -3.108 -1.732
C 4.873 -0.947 -1.063
H -2.544 3.454 2.474
C -0.793 2.222 2.718
H -2.870 0.718 3.796
H -2.251 0.462 -3.787
C 3.866 -2.784 -2.253
H -2.149 3.080 4.150
C 2.681 -2.423 -1.615
H 0.271 1.334 1.061
H -0.105 3.066 2.779

Structure: COC(=O)N([C@H]1CCCCS1)S(=O)(=O)c1nc2ncccc2s1